Calculated proton affinities (isolated molecules, 298.15 K, machine-learned potential, ±0.4 kcal/mol):

NC1NC(=O)NC1=O:

ion formed: atom, proton affinity (kcal/mol)
- [NH3+]C1NC(=O)NC1=O: N, 203.4
- NC1NC(=[OH+])NC1=O: O, 198.8
- NC1NC(=O)NC1=[OH+]: O, 197.8

OOCC=CCS:

- OOCC=CC[SH2+]: S, 189.8
- O[OH+]CC=CCS: O, 183.1

NC1COOC1:

- [NH3+]C1COOC1: N, 210.2
- NC1CO[OH+]C1: O, 181.5